# Tree of single atoms of H, O and Si, Si4H4O4, computed

Start (Å):
Si -0.12 0.00 0.03
O 0.07 1.26 -0.09
H -0.06 2.74 0.03
Si -0.00 3.97 -0.03
O 0.04 5.36 -0.11
H -0.01 6.70 0.12
Si -2.84 2.81 0.01
O -1.38 2.44 -0.09
H 1.49 2.37 0.04
Si 2.94 2.83 -0.00
O -1.79 5.14 0.03
H 1.86 5.31 -0.01

Relaxed: Si4H4O4
Energy released: 2680 kJ/mol, ±2%

Relaxed positions (Å):
Si -1.47 0.97 -0.65
O -0.26 1.97 -0.11
H 0.34 3.56 1.80
Si -0.20 3.49 0.46
O 0.78 4.43 -0.50
H 0.43 4.87 -1.28
Si -3.18 3.51 -0.09
O -2.80 1.96 -0.51
H 2.60 2.87 0.09
Si 2.82 4.26 -0.49
O -1.70 4.13 0.33
H 2.83 4.91 0.88

Heated to 2200 K, 1.5 ps at each temperature: Si3H2O4 and H2Si